**Conformers of NCCC(=O)/C=C\B(O)O, calculated (isolated molecules, atoms numbered as in the SMILES, hydrogens last, machine-learned potential, ±0.4 kJ/mol)**

conformer: shape, relative energy (kJ/mol)
- 1: H11-N1-C2-C3 56°; N1-C2-C3-C4 -69°; C2-C3-C4-O5 101°; C3-C4-C6-C7 177°; C6-C7-B8-O9 -179°; hydrogen bond O10-H···O5 1.71 Å, 0.0
- 2: H11-N1-C2-C3 -171°; N1-C2-C3-C4 -67°; C2-C3-C4-O5 -2°; C3-C4-C6-C7 -178°; C6-C7-B8-O9 97°, 9.2
- 3: H11-N1-C2-C3 74°; N1-C2-C3-C4 64°; C2-C3-C4-O5 50°; C3-C4-C6-C7 169°; C6-C7-B8-O9 -80°, 17.0
- 4: H11-N1-C2-C3 -58°; N1-C2-C3-C4 -180°; C2-C3-C4-O5 -93°; C3-C4-C6-C7 -176°; C6-C7-B8-O9 94°, 30.3